**Interaction energies, computed (isolated molecules, molecules kept rigid in the shapes that they have in contact, zero with the same shapes far apart, ±0.4 kJ/mol)**

**C=NCCC#N and CF, C···F**

{"distance_angstrom": 2.65, "interaction_energy_kj_per_mol": -10}
{"distance_angstrom": 2.85, "interaction_energy_kj_per_mol": -17}
{"distance_angstrom": 3.05, "interaction_energy_kj_per_mol": -18}
{"distance_angstrom": 3.25, "interaction_energy_kj_per_mol": -17}
{"distance_angstrom": 3.45, "interaction_energy_kj_per_mol": -15}
{"distance_angstrom": 3.75, "interaction_energy_kj_per_mol": -13}
{"distance_angstrom": 4.05, "interaction_energy_kj_per_mol": -10}
{"distance_angstrom": 4.55, "interaction_energy_kj_per_mol": -7}
{"distance_angstrom": 5.05, "interaction_energy_kj_per_mol": -5}
{"distance_angstrom": 6.05, "interaction_energy_kj_per_mol": -3}
{"distance_angstrom": 7.05, "interaction_energy_kj_per_mol": -1}
{"distance_angstrom": 9.05, "interaction_energy_kj_per_mol": -1}

**C#CCC(=O)F and Br, O···Br**

{"distance_angstrom": 3.12, "interaction_energy_kj_per_mol": -6}
{"distance_angstrom": 3.32, "interaction_energy_kj_per_mol": -13}
{"distance_angstrom": 3.52, "interaction_energy_kj_per_mol": -15}
{"distance_angstrom": 3.72, "interaction_energy_kj_per_mol": -14}
{"distance_angstrom": 3.92, "interaction_energy_kj_per_mol": -12}
{"distance_angstrom": 4.22, "interaction_energy_kj_per_mol": -9}
{"distance_angstrom": 4.52, "interaction_energy_kj_per_mol": -7}
{"distance_angstrom": 5.02, "interaction_energy_kj_per_mol": -5}
{"distance_angstrom": 5.52, "interaction_energy_kj_per_mol": -3}
{"distance_angstrom": 6.52, "interaction_energy_kj_per_mol": -1}
{"distance_angstrom": 7.52, "interaction_energy_kj_per_mol": -1}
{"distance_angstrom": 9.52, "interaction_energy_kj_per_mol": 0}

**CN(C)C and Nc1ccccc1, N···H**

{"distance_angstrom": 1.70, "interaction_energy_kj_per_mol": -11}
{"distance_angstrom": 1.90, "interaction_energy_kj_per_mol": -25}
{"distance_angstrom": 2.10, "interaction_energy_kj_per_mol": -28}
{"distance_angstrom": 2.30, "interaction_energy_kj_per_mol": -27}
{"distance_angstrom": 2.50, "interaction_energy_kj_per_mol": -23}
{"distance_angstrom": 2.80, "interaction_energy_kj_per_mol": -18}
{"distance_angstrom": 3.10, "interaction_energy_kj_per_mol": -13}
{"distance_angstrom": 3.60, "interaction_energy_kj_per_mol": -8}
{"distance_angstrom": 4.10, "interaction_energy_kj_per_mol": -5}
{"distance_angstrom": 5.10, "interaction_energy_kj_per_mol": -2}
{"distance_angstrom": 6.10, "interaction_energy_kj_per_mol": -1}
{"distance_angstrom": 8.10, "interaction_energy_kj_per_mol": 0}

**C[C@@H]1CNC1=O and C, N···C**

{"distance_angstrom": 3.08, "interaction_energy_kj_per_mol": -3}
{"distance_angstrom": 3.28, "interaction_energy_kj_per_mol": -6}
{"distance_angstrom": 3.48, "interaction_energy_kj_per_mol": -7}
{"distance_angstrom": 3.68, "interaction_energy_kj_per_mol": -7}
{"distance_angstrom": 3.88, "interaction_energy_kj_per_mol": -6}
{"distance_angstrom": 4.18, "interaction_energy_kj_per_mol": -4}
{"distance_angstrom": 4.48, "interaction_energy_kj_per_mol": -3}
{"distance_angstrom": 4.98, "interaction_energy_kj_per_mol": -2}
{"distance_angstrom": 5.48, "interaction_energy_kj_per_mol": -1}
{"distance_angstrom": 6.48, "interaction_energy_kj_per_mol": 0}
{"distance_angstrom": 7.48, "interaction_energy_kj_per_mol": 0}
{"distance_angstrom": 9.48, "interaction_energy_kj_per_mol": 0}